**Calculated conformers of O/N=C/[C@]12CCSCC[C@@H]1CCSC2 (isolated molecules, atoms numbered as in the SMILES, hydrogens last, ±0.4 kJ/mol)**

| conformer | shape | energy above the lowest (kJ/mol) |
| --- | --- | --- |
| 1 | H15-O1-N2-C3 179°; N2-C3-C4-C5 1°; C3 on C4 axial; C5 on C4 equatorial; C9 on C10 equatorial | 0.0 |
| 2 | H15-O1-N2-C3 178°; N2-C3-C4-C5 -59°; C3 on C4 axial; C5 on C4 equatorial; C9 on C10 equatorial | 5.5 |
| 3 | H15-O1-N2-C3 -179°; N2-C3-C4-C5 120°; C3 on C4 axial; C5 on C4 equatorial; C9 on C10 equatorial | 6.2 |
| 4 | H15-O1-N2-C3 -179°; N2-C3-C4-C5 105°; C3 on C4 axial; C5 on C4 equatorial; C9 on C10 equatorial | 7.0 |